# Computed geometry (gas phase, Å, at the energy minimum)

35
C12H16F6O
C 1.015 -1.376 -0.032
H 2.157 0.778 1.475
F -1.734 2.064 3.068
H -2.799 -0.449 0.133
H 0.523 2.372 2.409
C 0.404 2.021 1.387
C -1.371 -2.055 0.398
H 0.034 2.862 0.794
H -2.114 -2.834 0.228
H -1.135 1.225 -0.706
C 1.584 1.041 -0.594
H 1.254 1.864 -1.230
C 1.739 1.554 0.831
H -0.290 0.083 1.993
F 1.607 0.764 -3.426
H 2.451 2.380 0.838
C -0.625 0.890 1.339
F -2.733 0.336 2.291
F 0.556 -0.978 -4.108
F 2.185 -1.174 -2.712
C 1.123 -0.426 -3.043
H 0.341 -3.377 0.364
C -1.935 1.357 1.947
H 2.542 0.692 -0.980
C -0.809 0.373 -0.103
H -1.972 -0.933 -1.326
H -1.301 -1.924 1.481
F -2.632 2.142 1.114
H 1.969 -1.677 -0.459
C -0.019 -2.490 -0.158
C 0.550 -0.073 -0.683
O 0.202 -0.339 -2.086
C -1.834 -0.758 -0.260
H -0.130 -2.761 -1.209
H 1.197 -1.173 1.025
SMILES: FC(F)(F)O[C@]12CCCC[C@H]1[C@H](C(F)(F)F)CCC2

35
C12H16F6O
C 0.551 2.373 -1.207
H 2.697 2.196 -1.379
H 1.624 -1.894 -0.732
O 0.833 -0.734 1.628
C -3.016 0.422 0.703
C 0.790 -0.179 0.265
H -2.632 -2.096 -0.160
F -3.939 -0.363 1.278
F -3.526 0.803 -0.478
C 1.990 0.727 0.011
C 0.694 -1.330 -0.734
H -0.421 1.327 1.139
H 1.810 0.895 -2.140
F 2.642 -2.026 1.346
F 1.612 -1.930 3.236
C -1.696 -0.303 0.580
C -0.514 0.640 0.293
H 0.629 3.095 -0.389
H 2.900 0.128 -0.034
H -0.822 0.846 -1.847
H 2.087 1.408 0.858
F 2.803 -0.273 2.570
H -0.356 -2.744 0.502
H 0.422 2.946 -2.125
C -0.666 1.486 -0.976
C -0.497 -2.240 -0.455
H -0.550 -3.015 -1.220
C 1.828 1.548 -1.265
H -1.557 2.104 -0.885
H 0.589 -0.897 -1.730
F -2.918 1.526 1.458
C -1.798 -1.447 -0.428
H -2.011 -1.047 -1.421
C 1.949 -1.222 2.165
H -1.534 -0.731 1.571
SMILES: FC(F)(F)O[C@]12CCCC[C@H]1[C@@H](C(F)(F)F)CCC2